A relaxed molecule, calculated positions (pm). Atoms in the order of the SMILES, hydrogens last

**N=C(CC=O)[C@@H]1CO1**

atom x y z
N1 185.7 -30.5 48.4
C2 68.4 -4.1 7.1
C3 49.1 102.0 -97.3
C4 -4.2 51.0 -228.8
O5 -40.9 -62.2 -248.6
C6 -54.6 -70.6 59.7
C7 -97.6 -43.5 197.5
O8 -32.6 -165.8 163.0
H9 180.0 -104.8 118.3
H10 -20.6 179.1 -62.6
H11 144.6 151.6 -115.7
H12 -8.4 126.3 -309.3
H13 -128.8 -99.4 -13.7
H14 -38.0 23.8 257.8
H15 -202.1 -53.0 223.9

Bonds of each atom but hydrogen, with their lengths:
N1: C2 127.1, H9 102.2
C2: N1 127.1, C3 150.1, C6 149.4
C3: C2 150.1, C4 150.8, H10 109.6, H11 109.2
C4: C3 150.8, O5 120.6, H12 110.3
O5: C4 120.6
C6: C2 149.4, C7 146.9, O8 142.2, H13 108.3
C7: C6 146.9, O8 142.7, H14 108.2, H15 108.2
O8: C6 142.2, C7 142.7

Double bonds: N1=C2, C4=O5

Angles: N1–C2–C3 119°, N1–C2–C6 124°, C3–C2–C6 117°, C2–C3–C4 114°, C3–C4–O5 125°, C2–C6–C7 119°, C2–C6–O8 115°, C7–C6–O8 59°, C6–C7–O8 59°, C6–O8–C7 62°